**Effects of one substituent, computed (isolated molecules, 298.15 K, from a machine-learned potential, ±0.6 kcal/mol)**

Addition of hydrogen cyanide to the carbonyl group with C#N:

substituent,molecule,product,reaction enthalpy (kcal/mol)
trifluoromethoxy,O=C(COC(F)(F)F)CC(O)CCl,N#CC(O)(COC(F)(F)F)CC(O)CCl,-12.9
nitro,O=C(CC(O)CCl)C[N+](=O)[O-],N#CC(O)(CC(O)CCl)C[N+](=O)[O-],-12.6
2-furyl,O=C(Cc1ccco1)CC(O)CCl,N#CC(O)(Cc1ccco1)CC(O)CCl,-10.9
trifluoromethyl,O=C(CC(O)CCl)CC(F)(F)F,N#CC(O)(CC(O)CCl)CC(F)(F)F,-7.9
trimethylsilyl,C[Si](C)(C)CC(=O)CC(O)CCl,C[Si](C)(C)CC(O)(C#N)CC(O)CCl,-4.9

Addition of methanol to the carbonyl group with CO:

substituent,molecule,product,reaction enthalpy (kcal/mol)
methylsulfonyl,CS(=O)(=O)C(O)CC=O,COC(O)CC(O)S(C)(=O)=O,-13.8
bromo,O=CCC(O)Br,COC(O)CC(O)Br,-13.1
fluoromethyl,O=CCC(O)CF,COC(O)CC(O)CF,-12.3
isopropyl,CC(C)C(O)CC=O,COC(O)CC(O)C(C)C,-11.9
trimethylsilyl,C[Si](C)(C)C(O)CC=O,COC(O)CC(O)[Si](C)(C)C,-11.9

Bond dissociation enthalpy:

substituent,molecule,product,bond dissociation enthalpy (kcal/mol)
methoxycarbonyl,COC(=O)COC(=O)NCC(C)=O,COC(=O)COC([NH])=O + [CH2]C(C)=O,91.1
vinyl,C=CCOC(=O)NCC(C)=O,C=CCOC([NH])=O + [CH2]C(C)=O,91.6
ethynyl,C#CCOC(=O)NCC(C)=O,C#CCOC([NH])=O + [CH2]C(C)=O,91.9
acetamido,CC(=O)CNC(=O)OCNC(C)=O,[CH2]C(C)=O + CC(=O)NCOC([NH])=O,92.4
nitro,CC(=O)CNC(=O)OC[N+](=O)[O-],[CH2]C(C)=O + [NH]C(=O)OC[N+](=O)[O-],93.8